**Computed bond dissociation enthalpies (isolated molecules, 298.15 K, some bonds left out, ±0.5 kcal/mol)**

**CSCNC(=O)C(N)Cc1ccccc1**

bond	radicals formed	bond dissociation enthalpy (kcal/mol)
C-S	methyl radical, [CH3] + NC(Cc1ccccc1)C(=O)NC[S]	75.6
C-S	C[S] + [CH2]NC(=O)C(N)Cc1ccccc1	67.5
C-N	[CH2]SC + [NH]C(=O)C(N)Cc1ccccc1	93.3
C-N	CSC[NH] + NC([C]=O)Cc1ccccc1	99.9
C-C	CSCN[C]=O + N[CH]Cc1ccccc1	84.7
C-N	CSCNC(=O)[CH]Cc1ccccc1 + amino radical, [NH2]	84.0
C-C	CSCNC(=O)[CH]N + benzyl radical, [CH2]c1ccccc1	63.7
C-C	[CH2]C(N)C(=O)NCSC + phenyl radical, [c]1ccccc1	105.6
C-H	[CH2]SCNC(=O)C(N)Cc1ccccc1 + hydrogen atom, [H]	94.9
C-H	CS[CH]NC(=O)C(N)Cc1ccccc1 + hydrogen atom, [H]	91.6
N-H	CSC[N]C(=O)C(N)Cc1ccccc1 + hydrogen atom, [H]	110.6
C-H	CSCNC(=O)[C](N)Cc1ccccc1 + hydrogen atom, [H]	86.2
N-H	CSCNC(=O)C([NH])Cc1ccccc1 + hydrogen atom, [H]	101.2
C-H	CSCNC(=O)C(N)[CH]c1ccccc1 + hydrogen atom, [H]	92.1
C-H	CSCNC(=O)C(N)Cc1[c]cccc1 + hydrogen atom, [H]	112.5
C-H	CSCNC(=O)C(N)Cc1c[c]ccc1 + hydrogen atom, [H]	112.5
C-H	CSCNC(=O)C(N)Cc1cc[c]cc1 + hydrogen atom, [H]	112.9

**CSCNC(=O)C(N)Cl**

bond	radicals formed	bond dissociation enthalpy (kcal/mol)
C-S	methyl radical, [CH3] + NC(Cl)C(=O)NC[S]	76.5
C-S	C[S] + [CH2]NC(=O)C(N)Cl	68.4
C-N	[CH2]SC + [NH]C(=O)C(N)Cl	91.4
C-N	CSC[NH] + NC(Cl)[C]=O	100.7
C-C	CSCN[C]=O + N[CH]Cl	83.7
C-N	CSCNC(=O)[CH]Cl + amino radical, [NH2]	84.1
C-Cl	CSCNC(=O)[CH]N + chlorine atom, [Cl]	69.5
C-H	[CH2]SCNC(=O)C(N)Cl + hydrogen atom, [H]	97.0
C-H	CS[CH]NC(=O)C(N)Cl + hydrogen atom, [H]	92.6
N-H	CSC[N]C(=O)C(N)Cl + hydrogen atom, [H]	107.7
C-H	CSCNC(=O)[C](N)Cl + hydrogen atom, [H]	85.0
N-H	CSCNC(=O)C([NH])Cl + hydrogen atom, [H]	105.4

**CSCNC(=O)C(N)F**

bond	radicals formed	bond dissociation enthalpy (kcal/mol)
C-S	methyl radical, [CH3] + NC(F)C(=O)NC[S]	75.3
C-S	C[S] + [CH2]NC(=O)C(N)F	67.2
C-N	[CH2]SC + [NH]C(=O)C(N)F	90.8
C-N	CSC[NH] + NC(F)[C]=O	98.9
C-C	CSCN[C]=O + N[CH]F	85.8
C-N	CSCNC(=O)[CH]F + amino radical, [NH2]	88.3
C-F	CSCNC(=O)[CH]N + fluorine atom, [F]	99.7
C-H	[CH2]SCNC(=O)C(N)F + hydrogen atom, [H]	95.1
C-H	CS[CH]NC(=O)C(N)F + hydrogen atom, [H]	91.5
N-H	CSC[N]C(=O)C(N)F + hydrogen atom, [H]	107.4
C-H	CSCNC(=O)[C](N)F + hydrogen atom, [H]	88.0
N-H	CSCNC(=O)C([NH])F + hydrogen atom, [H]	101.8

**CSCNC(=O)C(N)N**

bond	radicals formed	bond dissociation enthalpy (kcal/mol)
C-S	methyl radical, [CH3] + NC(N)C(=O)NC[S]	75.1
C-S	C[S] + [CH2]NC(=O)C(N)N	66.8
C-N	[CH2]SC + [NH]C(=O)C(N)N	92.6
C-N	CSC[NH] + NC(N)[C]=O	100.0
C-C	CSCN[C]=O + N[CH]N	83.5
C-N	CSCNC(=O)[CH]N + amino radical, [NH2]	73.6
C-H	[CH2]SCNC(=O)C(N)N + hydrogen atom, [H]	94.3
C-H	CS[CH]NC(=O)C(N)N + hydrogen atom, [H]	91.6
N-H	CSC[N]C(=O)C(N)N + hydrogen atom, [H]	109.3
C-H	CSCNC(=O)[C](N)N + hydrogen atom, [H]	82.1
N-H	CSCNC(=O)C([NH])N + hydrogen atom, [H]	100.5

**CSCNC(=O)C(N)N(C)C**

bond	radicals formed	bond dissociation enthalpy (kcal/mol)
C-S	methyl radical, [CH3] + CN(C)C(N)C(=O)NC[S]	74.9
C-S	C[S] + [CH2]NC(=O)C(N)N(C)C	67.2
C-N	[CH2]SC + CN(C)C(N)C([NH])=O	92.5
C-N	CSC[NH] + CN(C)C(N)[C]=O	100.8
C-C	CSCN[C]=O + CN(C)[CH]N	83.7
C-N	CSCNC(=O)[CH]N(C)C + amino radical, [NH2]	79.4
C-N	CSCNC(=O)[CH]N + C[N]C	66.7
C-N	C[N]C(N)C(=O)NCSC + methyl radical, [CH3]	80.3
C-H	[CH2]SCNC(=O)C(N)N(C)C + hydrogen atom, [H]	93.9
C-H	CS[CH]NC(=O)C(N)N(C)C + hydrogen atom, [H]	93.3
C-H	CSCNC(=O)[C](N)N(C)C + hydrogen atom, [H]	83.3
N-H	CSCNC(=O)C([NH])N(C)C + hydrogen atom, [H]	101.1
C-H	[CH2]N(C)C(N)C(=O)NCSC + hydrogen atom, [H]	94.1

**CSCNC(=O)C(N)NC(C)=O**

bond	radicals formed	bond dissociation enthalpy (kcal/mol)
C-S	methyl radical, [CH3] + CC(=O)NC(N)C(=O)NC[S]	74.2
C-S	C[S] + [CH2]NC(=O)C(N)NC(C)=O	65.8
C-N	[CH2]SC + CC(=O)NC(N)C([NH])=O	92.4
C-N	CSC[NH] + CC(=O)NC(N)[C]=O	103.0
C-C	CSCN[C]=O + CC(=O)N[CH]N	85.4
C-N	CSCNC(=O)[CH]NC(C)=O + amino radical, [NH2]	76.2
C-N	CSCNC(=O)[CH]N + CC([NH])=O	83.8
C-N	CSCNC(=O)C([NH])N + acetyl radical, C[C]=O	97.2
C-C	CSCNC(=O)C(N)N[C]=O + methyl radical, [CH3]	90.5
C-H	[CH2]SCNC(=O)C(N)NC(C)=O + hydrogen atom, [H]	94.2
C-H	CS[CH]NC(=O)C(N)NC(C)=O + hydrogen atom, [H]	90.3
N-H	CSC[N]C(=O)C(N)NC(C)=O + hydrogen atom, [H]	113.1
C-H	CSCNC(=O)[C](N)NC(C)=O + hydrogen atom, [H]	81.9
N-H	CSCNC(=O)C([NH])NC(C)=O + hydrogen atom, [H]	102.7
N-H	CSCNC(=O)C(N)[N]C(C)=O + hydrogen atom, [H]	107.8
C-H	[CH2]C(=O)NC(N)C(=O)NCSC + hydrogen atom, [H]	98.9